Electron affinities of radicals (calculated, isolated molecules, 298.15 K, machine-learned potential, ±2 kJ/mol):

radical: anion, electron affinity (kJ/mol)
- [CH2]C(=O)NCC(O)C(O)C(C)=O: [CH2-]C(=O)NCC(O)C(O)C(C)=O, 230
- CC(=O)[N]CC(O)C(O)C(C)=O: CC(=O)[N-]CC(O)C(O)C(C)=O, 326
- CC(=O)NCC([O])C(O)C(C)=O: CC(=O)NCC([O-])C(O)C(C)=O, 321
- CC(=O)NCC(O)[C](O)C(C)=O: CC(=O)NCC(O)[C-](O)C(C)=O, 188
- CC(=O)NCC(O)C([O])C(C)=O: CC(=O)NCC(O)C([O-])C(C)=O, 307
- [CH2]C(=O)C(O)C(O)CNC(C)=O: [CH2-]C(=O)C(O)C(O)CNC(C)=O, 267
- CC[C](N)C(=O)NC[N+](=O)[O-]: CC[C-](N)C(=O)NC[N+](=O)[O-], 136
- CCC(N)C(=O)[N]C[N+](=O)[O-]: CCC(N)C(=O)[N-]C[N+](=O)[O-], 352
- [O]CCN=CC[N+](=O)[O-]: O=[N+]([O-])CC=NCC[O-], 250